Enthalpies of isomers, computed (isolated molecules, 298.15 K, ±0.3 kcal/mol)

C10H14O2:

isomer,relative enthalpy (kcal/mol)
C#CC[C@H]1CC[C@H](COC)C1=O,0.0
C#CC[C@H]1CC[C@@H](COC)C1=O,0.2

C16H28N6OS:

isomer,relative enthalpy (kcal/mol)
CC(C)[C@H]1CN[C@H](NC[C@@H]2CC[C@H](NC(=O)Nc3cnsn3)C2)C1,0.0
CC(C)[C@H]1CN[C@H](NC[C@H]2CC[C@H](NC(=O)Nc3cnsn3)C2)C1,2.2
CC(C)[C@H]1CN[C@H](NC[C@@H]2CC[C@@H](NC(=O)Nc3cnsn3)C2)C1,2.8
CC(C)[C@H]1CN[C@@H](NC[C@H]2CC[C@@H](NC(=O)Nc3cnsn3)C2)C1,3.4